**Electron affinities of radicals, computed (isolated molecules, 298.15 K, ±2 kJ/mol)**

radical: anion; electron affinity (kJ/mol)
- COS(=O)(=O)OCC[NH]: COS(=O)(=O)OCC[NH-]; 154